Proton affinities, computed (isolated molecules, 298.15 K, ±2 kJ/mol)

Nc1cc2ccc([N+](=O)[O-])cc2o1:

| ion formed | atom | proton affinity (kJ/mol) |
| --- | --- | --- |
| [NH3+]c1cc2ccc([N+](=O)[O-])cc2o1 | N | 805 |

C=Cc1ccc2ccc(CC)nc2c1:

| ion formed | atom | proton affinity (kJ/mol) |
| --- | --- | --- |
| C=Cc1ccc2ccc(CC)[nH+]c2c1 | N | 978 |

COc1ccc(CN=COC(F)(F)F)cc1:

| ion formed | atom | proton affinity (kJ/mol) |
| --- | --- | --- |
| COc1ccc(C[NH+]=COC(F)(F)F)cc1 | N | 916 |
| C[OH+]c1ccc(CN=COC(F)(F)F)cc1 | O | 794 |

COc1cccc(NC(=O)CCO)c1:

| ion formed | atom | proton affinity (kJ/mol) |
| --- | --- | --- |
| COc1cccc(NC(=[OH+])CCO)c1 | O | 922 |
| C[OH+]c1cccc(NC(=O)CCO)c1 | O | 811 |

CC(=O)Nc1nc(C(C)C)c[nH]1:

| ion formed | atom | proton affinity (kJ/mol) |
| --- | --- | --- |
| CC(=O)Nc1[nH]cc(C(C)C)[nH+]1 | N | 967 |

COc1ccc(CCCl)cc1:

| ion formed | atom | proton affinity (kJ/mol) |
| --- | --- | --- |
| C[OH+]c1ccc(CCCl)cc1 | O | 789 |

CP(C)n1cnc(N)n1:

| ion formed | atom | proton affinity (kJ/mol) |
| --- | --- | --- |
| CP(C)n1c[nH+]c(N)n1 | N | 939 |
| CP(C)n1cnc(N)[nH+]1 | N | 917 |
| C[PH+](C)n1cnc(N)n1 | P | 903 |
| CP(C)n1cnc([NH3+])n1 | N | 868 |

O=CC(C=O)Cc1ccco1:

| ion formed | atom | proton affinity (kJ/mol) |
| --- | --- | --- |
| O=CC(C=[OH+])Cc1ccco1 | O | 838 |

CCCc1c[nH]cn1:

| ion formed | atom | proton affinity (kJ/mol) |
| --- | --- | --- |
| CCCc1c[nH]c[nH+]1 | N | 966 |

C=CC(C)S(=O)(=O)C1(O)CCCCC1N(N)C[N+](=O)[O-]:

| ion formed | atom | proton affinity (kJ/mol) |
| --- | --- | --- |
| C=CC(C)S(=O)(=O)C1(O)CCCCC1[NH+](N)C[N+](=O)[O-] | N | 923 |
| C=CC(C)S(=O)(=O)C1(O)CCCCC1N([NH3+])C[N+](=O)[O-] | N | 915 |
| C=CC(C)S(=O)(=[OH+])C1(O)CCCCC1N(N)C[N+](=O)[O-] | O | 900 |